Tautomeric equilibria (computed, gas phase, 298.15 K, ±0.6 kcal/mol):

| tautomer A | tautomer B | ΔH (A to B) (kcal/mol) | ΔG (A to B) (kcal/mol) |
| --- | --- | --- | --- |
| N#Cc1ccc(CC(O)=CC=O)cc1 | N#Cc1ccc(CC(=O)CC=O)cc1 | 3.9 | 2.6 |
| N#Cc1ccc(C=C(O)CC=O)cc1 | N#Cc1ccc(CC(=O)CC=O)cc1 | -5.2 | -5.7 |
| N#Cc1ccc(CC(=O)C=CO)cc1 | N#Cc1ccc(CC(=O)CC=O)cc1 | 4.1 | 2.9 |
| N#Cc1ccc(C=C(O)C=CO)cc1 | N#Cc1ccc(CC(=O)CC=O)cc1 | -8.1 | -9.1 |
| N#Cc1ccc(C=C(O)CCCl)cc1 | N#Cc1ccc(CC(=O)CCCl)cc1 | -6.7 | -7.0 |
| N#Cc1ccc(CC(O)=CCCl)cc1 | N#Cc1ccc(CC(=O)CCCl)cc1 | -9.2 | -9.3 |